## Conformers of CS[C@@H](Cl)CCCC(C)=O (calculated, isolated molecules, atoms numbered as in the SMILES, hydrogens last, ±0.004 eV)

conformer,shape,relative energy (eV)
1,C1-S2-C3-Cl4 64°; S2-C3-C5-C6 176°; C3-C5-C6-C7 -176°; C5-C6-C7-C8 72°; C6-C7-C8-C9 -172°,0.000
2,C1-S2-C3-Cl4 66°; S2-C3-C5-C6 -44°; C3-C5-C6-C7 -59°; C5-C6-C7-C8 -62°; C6-C7-C8-C9 165°,0.016
3,C1-S2-C3-Cl4 65°; S2-C3-C5-C6 -58°; C3-C5-C6-C7 -174°; C5-C6-C7-C8 -70°; C6-C7-C8-C9 177°,0.026
4,C1-S2-C3-Cl4 63°; S2-C3-C5-C6 172°; C3-C5-C6-C7 -179°; C5-C6-C7-C8 178°; C6-C7-C8-C9 177°,0.030
5,C1-S2-C3-Cl4 -70°; S2-C3-C5-C6 53°; C3-C5-C6-C7 57°; C5-C6-C7-C8 174°; C6-C7-C8-C9 178°,0.051